## Geometry, computed (isolated molecules, Å, at the energy minimum)

45
C15H26N2OS
H -2.231 1.340 -3.729
C 0.773 -2.737 0.220
H 0.474 0.962 2.852
H -0.936 -0.434 -2.260
H 1.594 -2.172 2.126
H 1.521 -3.916 1.846
O -0.668 -0.845 1.529
H 1.129 2.712 0.443
H -1.544 2.516 -2.643
C -0.077 -0.470 0.524
C -3.027 1.226 -1.743
H 1.098 -1.087 -1.059
H 0.434 2.213 -1.607
H 1.319 0.727 -1.559
C 0.567 1.926 2.352
H 3.896 -3.257 1.499
C -1.764 1.912 1.781
H 1.336 2.497 2.874
C 1.738 -2.953 1.382
H -3.667 0.438 -2.146
C -1.865 1.474 -2.710
H 3.382 -1.972 0.404
H -3.644 2.127 -1.707
C 3.076 -3.953 -0.385
C -2.628 0.827 -0.322
N 0.694 -1.342 -0.178
H -2.678 2.506 1.845
C 0.315 1.141 -1.422
C -0.091 0.990 0.052
H 3.847 -3.778 -1.131
H -0.075 0.538 -3.428
S 1.439 -3.717 -1.160
C 3.134 -2.968 0.776
H -0.615 3.555 2.106
C 0.974 1.727 0.896
H -2.376 -0.234 -0.294
H 3.150 -4.980 -0.033
H -1.432 2.616 -0.195
H 1.926 1.191 0.828
H -1.943 0.969 2.294
H -0.228 -3.085 0.467
H -3.509 0.924 0.317
C -0.634 0.591 -2.492
C -1.479 1.634 0.297
N -0.707 2.620 2.490
SMILES: O=C(N[C@@H]1CCCS1)[C@@]12CCCCC[C@H]1CNCC2

45
C15H26N2OS
H -0.220 -1.586 2.188
C -1.154 -1.155 1.817
H -3.691 -0.287 2.385
H 0.835 -1.615 -2.294
H 0.370 -2.105 -0.095
C -2.865 1.041 1.092
H 3.379 -0.528 -0.821
C 0.128 0.601 0.573
C -2.398 -0.336 -2.500
H -1.162 -1.774 -3.495
H -1.580 1.434 -1.525
C -0.444 -1.546 -0.564
H -2.985 -1.191 -2.156
C -2.381 0.709 -1.382
C 0.043 -0.975 -1.900
C 3.985 0.346 -0.576
H -1.853 -1.987 1.686
C -1.723 -0.172 2.837
H 0.513 -0.005 -1.719
H -0.646 -0.124 -3.732
H -2.986 -0.771 0.008
C -1.028 -0.819 -2.982
H 4.592 0.592 -1.446
H -2.233 1.924 1.171
H 2.296 1.718 -0.881
N 1.343 0.166 0.998
H 5.264 -0.962 0.632
C 3.080 1.495 -0.160
H 2.108 1.950 1.730
N -2.979 0.434 2.416
C -0.946 -0.491 0.443
H -2.934 0.063 -3.363
H -1.878 -0.669 3.795
H -1.247 -2.270 -0.728
H -1.004 0.634 3.008
H -3.859 1.373 0.788
S 3.778 0.247 2.095
C 2.455 1.084 1.170
C -2.308 0.096 0.019
C 4.860 0.047 0.635
H -3.317 1.273 -1.431
H 1.487 -0.793 1.257
H 3.672 2.399 -0.005
H 5.680 0.758 0.712
O -0.047 1.779 0.298
SMILES: O=C(N[C@@H]1CCCS1)[C@]12CCCCC[C@@H]1CNCC2

45
C15H26N2OS
H -0.583 3.417 1.751
H 2.608 -0.437 -0.683
H 2.110 0.590 0.634
H 0.429 -2.031 -4.509
C 0.911 -2.009 -2.411
H -1.617 0.116 -2.079
O -1.761 -0.553 0.452
C 0.598 -2.886 -0.042
H 0.226 1.666 -0.901
H -3.099 2.083 2.852
H 2.255 -3.559 0.932
H 1.564 -1.468 1.983
H -2.500 1.929 1.194
C 0.363 0.737 -1.461
H -0.027 3.936 4.043
N -0.291 0.624 1.670
C -0.901 3.312 3.879
S -0.445 1.566 4.170
H -1.849 0.057 2.916
C -1.421 3.375 2.448
H -0.848 -1.880 -1.201
C 0.489 -0.412 -0.433
H -1.009 -0.029 -4.556
C -2.202 2.088 2.229
C 0.230 -1.802 -1.052
C 1.908 -0.372 0.153
H -0.955 -2.166 -3.444
C 2.205 -1.531 1.090
H 0.663 0.870 1.860
H -1.049 1.594 -2.822
N 1.997 -2.770 0.355
H 0.648 0.328 -4.120
H -0.080 -2.807 0.822
H 3.242 -1.483 1.422
C -0.737 0.594 -2.515
C -0.614 -0.154 0.606
C -1.284 0.955 2.677
H 1.187 -3.061 -2.499
H -1.675 3.592 4.592
H 1.324 0.837 -1.975
C -0.002 -1.646 -3.582
C -0.268 -0.154 -3.763
H 0.443 -3.866 -0.494
H 1.849 -1.453 -2.478
H -2.034 4.263 2.292
SMILES: O=C(N[C@@H]1CCCS1)[C@]12CCCCC[C@H]1CNCC2

28
C8H14BNO3S
H 2.458 1.451 4.569
C 1.575 1.163 4.003
H -0.183 -1.444 -2.898
H 0.920 -0.705 4.895
O -2.773 -1.729 -4.080
O -2.988 0.523 -3.488
H -0.501 1.044 0.637
B -2.223 -0.606 -3.527
H 1.093 0.582 -3.269
H -1.350 0.992 -1.440
C -0.515 0.401 -1.790
H -0.432 1.527 -3.683
H 0.379 -1.681 2.540
C 1.125 0.101 1.580
O 1.400 -0.806 -1.058
H -0.512 -0.206 2.929
C 0.485 -0.620 2.762
N 0.218 0.355 0.496
C 1.367 -0.348 3.968
H 0.707 1.669 4.423
C -0.784 -0.545 -2.953
C 0.029 0.711 -3.147
H -3.850 0.382 -3.885
C 0.464 -0.077 -0.775
H -2.177 -2.478 -4.076
H 2.329 -0.847 3.841
H 1.941 -0.480 1.160
S 1.797 1.670 2.268
SMILES: O=C(N[C@@H]1CCCS1)[C@H]1C[C@@H]1B(O)O

28
C8H14BNO3S
H -0.793 -3.129 -1.839
H 0.594 2.473 2.287
H 0.029 0.840 1.915
H -1.883 2.553 2.436
C 0.638 1.993 0.200
H 1.365 -2.138 0.980
H -0.414 1.118 -1.423
C -1.398 2.449 1.466
C -0.001 -2.742 -1.207
H 1.724 1.994 0.257
H 2.186 -2.466 -1.414
H -2.013 1.790 0.851
C 0.804 -0.311 -0.600
H -1.307 -4.690 -0.181
C 0.342 -1.302 -1.606
H -0.912 4.562 1.485
C 1.261 -2.423 -1.970
S 0.055 3.571 -0.484
H -2.152 4.139 0.293
H 1.320 -2.702 -3.011
B 0.053 -3.355 0.246
C -1.242 3.800 0.782
H -0.272 -0.895 -2.397
O 1.653 -0.556 0.257
C 0.007 1.877 1.586
O -0.755 -4.418 0.550
N 0.233 0.909 -0.684
O 0.878 -2.941 1.227
SMILES: O=C(N[C@@H]1CCCS1)[C@H]1C[C@H]1B(O)O

32
C10H18N2OS
H -0.746 -1.242 -0.818
H 5.065 -0.594 0.169
C -3.492 -1.488 -0.585
H 5.218 0.403 1.625
H 3.052 1.906 2.160
H 1.839 2.118 0.892
C 1.965 0.122 1.680
H -2.189 -1.807 1.098
C 4.517 -0.000 0.896
H 1.206 -1.120 0.136
C -2.717 0.078 -2.240
H 3.227 0.745 -0.658
H -2.090 1.484 -0.744
C -1.672 0.638 -1.289
N -3.863 -0.397 -1.476
H -2.260 -0.726 -2.840
C -1.245 -0.429 -0.279
N 0.978 -0.332 0.715
C -0.286 0.170 0.727
H -0.806 0.990 -1.854
C 3.686 1.108 0.262
O -0.614 1.063 1.492
C 2.605 1.447 1.277
S 3.327 -1.080 1.765
H -3.053 0.853 -2.927
H 1.480 0.197 2.651
H -3.060 -2.340 -1.136
H 4.305 1.969 0.014
H -2.919 -0.200 1.036
H -4.388 -1.844 -0.077
C -2.477 -0.992 0.432
H -4.594 -0.699 -2.104
SMILES: O=C(N[C@@H]1CCCS1)C1CCNCC1